## Interaction energies (calculated, gas phase, molecules kept rigid in the shapes that they have in contact, zero with the same shapes far apart, machine-learned potential, ±0.1 kcal/mol)

### Br (hydrogen bromide) and c1ccc2ccccc2c1 (naphthalene), Br···C

distance (Å)  energy (kcal/mol)
3.52          -2.2
3.72          -3.6
3.92          -4.0
4.12          -3.8
4.32          -3.4
4.62          -2.7
4.92          -2.1
5.42          -1.3
5.92          -0.9
6.92          -0.4
7.92          -0.2
9.92          -0.1

### N#CCC=S and CO (methanol), C···O

distance (Å)  energy (kcal/mol)
2.51          -3.5
2.71          -5.9
2.91          -6.5
3.11          -6.2
3.31          -5.5
3.61          -4.4
3.91          -3.4
4.41          -2.2
4.91          -1.5
5.91          -0.7
6.91          -0.4
8.91          -0.2

### FC/N=C/Br and CC(=O)O (acetic acid), Br···C

distance (Å)  energy (kcal/mol)
3.55          -3.0
3.75          -4.6
3.95          -4.9
4.15          -4.7
4.35          -4.2
4.65          -3.3
4.95          -2.6
5.45          -1.6
5.95          -1.0
6.95          -0.4
7.95          -0.2
9.95          -0.1

### CCC[S@@](C)=O and O (water), O···H

distance (Å)  energy (kcal/mol)
1.43          -3.7
1.63          -9.0
1.83          -10.1
2.03          -9.5
2.23          -8.3
2.53          -6.4
2.83          -4.8
3.33          -2.9
3.83          -1.8
4.83          -0.8
5.83          -0.4
7.83          -0.2

### C=C=CCSC and Clc1ccccc1 (chlorobenzene), S···C

distance (Å)  energy (kcal/mol)
3.47          -2.7
3.67          -4.8
3.87          -5.3
4.07          -5.0
4.27          -4.4
4.57          -3.5
4.87          -2.6
5.37          -1.6
5.87          -1.0
6.87          -0.4
7.87          -0.2
9.87          -0.1

### ClC(Cl)Cl (chloroform) and O=CC=O (glyoxal), Cl···C

distance (Å)  energy (kcal/mol)
3.18          -2.2
3.38          -4.0
3.58          -4.4
3.78          -4.1
3.98          -3.6
4.28          -2.8
4.58          -2.1
5.08          -1.2
5.58          -0.8
6.58          -0.3
7.58          -0.2
9.58          0.0